## Deprotonation enthalpy by substituent (calculated, isolated molecules, 298.15 K, ±1.9 kJ/mol)

substituent: molecule, product, deprotonation enthalpy (kJ/mol)
nitro: O=C(NC[N+](=O)[O-])OCBr, O=C([N-]C[N+](=O)[O-])OCBr, 1398.9
cyano: N#CCNC(=O)OCBr, N#CC[N-]C(=O)OCBr, 1403.3
mercapto: O=C(NCS)OCBr, O=C([N-]CS)OCBr, 1431.0
fluoro: O=C(NCF)OCBr, O=C([N-]CF)OCBr, 1434.7
acetyl: CC(=O)CNC(=O)OCBr, CC(=O)C[N-]C(=O)OCBr, 1435.6
hydroxy: O=C(NCO)OCBr, O=C([N-]CO)OCBr, 1437.6
methylthio: CSCNC(=O)OCBr, CSC[N-]C(=O)OCBr, 1438.6
phenyl: O=C(NCc1ccccc1)OCBr, O=C([N-]Cc1ccccc1)OCBr, 1447.3
isopropyl: CC(C)CNC(=O)OCBr, CC(C)C[N-]C(=O)OCBr, 1459.2
cyclopropyl: O=C(NCC1CC1)OCBr, O=C([N-]CC1CC1)OCBr, 1460.7
ethyl: CCCNC(=O)OCBr, CCC[N-]C(=O)OCBr, 1464.5
H: CNC(=O)OCBr, C[N-]C(=O)OCBr, 1474.4